**Proton affinities (calculated, isolated molecules, 298.15 K, machine-learned potential, ±0.5 kcal/mol)**

C#Cc1cc(C#N)oc1O:

ion formed,atom,proton affinity (kcal/mol)
C#Cc1cc(C#[NH+])oc1O,N,193.8
C#Cc1cc(C#N)oc1[OH2+],O,153.1

C#Cc1cc(C(C)C)oc1C(N)=O:

ion formed,atom,proton affinity (kcal/mol)
C#Cc1cc(C(C)C)oc1C(N)=[OH+],O,221.4